## Conformers, computed (isolated molecules, atoms numbered as in the SMILES, hydrogens last, ±0.1 kcal/mol)

### Clc1ccc([C@H]2CCC=C[C@H]2c2cccs2)cc1

conformer	shape	energy above the lowest (kcal/mol)
1	C4-C5-C6-C7 148°; C10-C11-C12-C13 -141°	0.00
2	C4-C5-C6-C7 103°; C10-C11-C12-C13 20°	2.34

### Clc1ccc([C@H]2CCC=C[C@@H]2c2cccs2)cc1

conformer	shape	energy above the lowest (kcal/mol)
1	C4-C5-C6-C7 130°; C10-C11-C12-C13 134°	0.00
2	C4-C5-C6-C7 -52°; C10-C11-C12-C13 -46°	0.41
3	C4-C5-C6-C7 -57°; C10-C11-C12-C13 -39°	0.43
4	C4-C5-C6-C7 82°; C10-C11-C12-C13 -29°	1.45
5	C4-C5-C6-C7 -97°; C10-C11-C12-C13 142°	1.70

### C=C[C@H](CCO)N/C=C/c1cccs1

conformer	shape	energy above the lowest (kcal/mol)
1	C1-C2-C3-C4 110°; C2-C3-C4-C5 169°; C3-C4-C5-O6 73°; C4-C5-O6-H23 -177°; C2-C3-N7-C8 -73°; hydrogen bond N7-H···O6 2.06 Å	0.00
2	C1-C2-C3-C4 -123°; C2-C3-C4-C5 173°; C3-C4-C5-O6 71°; C4-C5-O6-H23 -52°; C2-C3-N7-C8 -66°	0.10
3	C1-C2-C3-C4 122°; C2-C3-C4-C5 -178°; C3-C4-C5-O6 -51°; C4-C5-O6-H23 81°; C2-C3-N7-C8 -70°	0.19
4	C1-C2-C3-C4 -119°; C2-C3-C4-C5 62°; C3-C4-C5-O6 62°; C4-C5-O6-H23 -178°; C2-C3-N7-C8 -63°	0.80
5	C1-C2-C3-C4 -110°; C2-C3-C4-C5 -56°; C3-C4-C5-O6 -65°; C4-C5-O6-H23 50°; C2-C3-N7-C8 -62°	1.03

### C=C[C@H](CCO)N/C=C\c1cccs1

conformer	shape	energy above the lowest (kcal/mol)
1	C1-C2-C3-C4 -120°; C2-C3-C4-C5 174°; C3-C4-C5-O6 72°; C4-C5-O6-H23 -55°; C2-C3-N7-C8 -65°	0.00
2	C1-C2-C3-C4 -114°; C2-C3-C4-C5 64°; C3-C4-C5-O6 62°; C4-C5-O6-H23 -179°; C2-C3-N7-C8 -66°	1.55
3	C1-C2-C3-C4 -113°; C2-C3-C4-C5 -59°; C3-C4-C5-O6 -69°; C4-C5-O6-H23 48°; C2-C3-N7-C8 -166°	1.58
4	C1-C2-C3-C4 1°; C2-C3-C4-C5 175°; C3-C4-C5-O6 74°; C4-C5-O6-H23 -54°; C2-C3-N7-C8 54°	1.67
5	C1-C2-C3-C4 122°; C2-C3-C4-C5 171°; C3-C4-C5-O6 -178°; C4-C5-O6-H23 -175°; C2-C3-N7-C8 -74°	1.72

### Clc1ccc(CC=C=Cc2cccs2)cc1

conformer	shape	energy above the lowest (kcal/mol)
1	C4-C5-C6-C7 -111°; C5-C6-C7-C8 -115°; C8-C9-C10-C11 180°	0.00
2	C4-C5-C6-C7 102°; C5-C6-C7-C8 102°; C8-C9-C10-C11 0°	1.10

### CC(=O)N/C=C/CCF

conformer	shape	energy above the lowest (kcal/mol)
1	C1-C2-N4-C5 -178°; C2-N4-C5-C6 180°; C5-C6-C7-C8 -120°; C6-C7-C8-F9 -61°	0.00
2	C1-C2-N4-C5 178°; C2-N4-C5-C6 180°; C5-C6-C7-C8 -114°; C6-C7-C8-F9 -175°	0.37
3	C1-C2-N4-C5 -179°; C2-N4-C5-C6 177°; C5-C6-C7-C8 -119°; C6-C7-C8-F9 64°	0.76
4	C1-C2-N4-C5 178°; C2-N4-C5-C6 -179°; C5-C6-C7-C8 1°; C6-C7-C8-F9 180°	1.32
5	C1-C2-N4-C5 1°; C2-N4-C5-C6 179°; C5-C6-C7-C8 -121°; C6-C7-C8-F9 -61°	1.75